## Calculated isomers (gas phase, 298.15 K)

### C4H9BrN2OS (±1.7 kJ/mol)

{"isomer": "CSCNC(=O)NCBr", "delta_h_relative_to_the_lowest_isomer_listed_kj_per_mol": 0.0}
{"isomer": "CSCNC(=O)[C@@H](N)Br", "delta_h_relative_to_the_lowest_isomer_listed_kj_per_mol": 12.4}
{"isomer": "CS[C@@H](N)C(=O)NCBr", "delta_h_relative_to_the_lowest_isomer_listed_kj_per_mol": 20.6}

### C16H27NOS (±1.2 kJ/mol)

{"isomer": "O=C(N[C@@H]1CSCC[C@@H]2CCCC[C@H]21)C1CCCC1", "delta_h_relative_to_the_lowest_isomer_listed_kj_per_mol": 0.0}
{"isomer": "O=C(N[C@@H]1CSCC[C@H]2CCCC[C@H]21)C1CCCC1", "delta_h_relative_to_the_lowest_isomer_listed_kj_per_mol": 7.6}
{"isomer": "O=C(N[C@@H]1CSCC[C@H]2CCCC[C@@H]21)C1CCCC1", "delta_h_relative_to_the_lowest_isomer_listed_kj_per_mol": 9.2}
{"isomer": "O=C(N[C@@H]1CSCC[C@@H]2CCCC[C@@H]21)C1CCCC1", "delta_h_relative_to_the_lowest_isomer_listed_kj_per_mol": 19.0}

### C14H24F2O3P2 (±1.3 kJ/mol)

{"isomer": "CO[C@@]1(C=O)[C@@H](F)[C@]2(O)CC[C@@H](P(C)C)[C@H](F)[C@@]21P(C)C", "delta_h_relative_to_the_lowest_isomer_listed_kj_per_mol": 0.0}
{"isomer": "CO[C@@]1(C=O)[C@@H](F)[C@]2(O)CC[C@H](P(C)C)[C@@H](F)[C@@]21P(C)C", "delta_h_relative_to_the_lowest_isomer_listed_kj_per_mol": 14.4}
{"isomer": "CO[C@@]1(C=O)[C@H](F)[C@@]2(O)CC[C@@H](P(C)C)[C@@H](F)[C@]12P(C)C", "delta_h_relative_to_the_lowest_isomer_listed_kj_per_mol": 69.0}
{"isomer": "CO[C@@]1(C=O)[C@@H](F)[C@]2(O)CC[C@H](P(C)C)[C@H](F)[C@]21P(C)C", "delta_h_relative_to_the_lowest_isomer_listed_kj_per_mol": 76.7}

### C9H17NO (±0.9 kJ/mol)

{"isomer": "C1CC[C@@H]2CCNC[C@H]2OC1", "delta_h_relative_to_the_lowest_isomer_listed_kj_per_mol": 0.0}
{"isomer": "C1CC[C@@H]2CCNC[C@@H]2OC1", "delta_h_relative_to_the_lowest_isomer_listed_kj_per_mol": 15.5}

### C12H15N (±2 kJ/mol)

{"isomer": "Cc1cccc2cc(C(C)C)[nH]c12", "delta_h_relative_to_the_lowest_isomer_listed_kj_per_mol": 0.0}
{"isomer": "CC(C)(C)c1cc2ccccc2[nH]1", "delta_h_relative_to_the_lowest_isomer_listed_kj_per_mol": 3.4}
{"isomer": "Cc1cc2cccc(C(C)C)c2[nH]1", "delta_h_relative_to_the_lowest_isomer_listed_kj_per_mol": 4.1}
{"isomer": "CCc1cc2cccc(CC)c2[nH]1", "delta_h_relative_to_the_lowest_isomer_listed_kj_per_mol": 6.6}
{"isomer": "Cc1ccc2c(C(C)C)c[nH]c2c1", "delta_h_relative_to_the_lowest_isomer_listed_kj_per_mol": 11.5}
{"isomer": "CC(C)(C)c1ccc2cc[nH]c2c1", "delta_h_relative_to_the_lowest_isomer_listed_kj_per_mol": 16.4}
{"isomer": "CC(C)(C)c1cccc2cc[nH]c12", "delta_h_relative_to_the_lowest_isomer_listed_kj_per_mol": 19.0}
{"isomer": "C=C(C)c1ncccc1C1CCC1", "delta_h_relative_to_the_lowest_isomer_listed_kj_per_mol": 178.9}
{"isomer": "C=Cc1cccc(NCC2CC2)c1", "delta_h_relative_to_the_lowest_isomer_listed_kj_per_mol": 193.5}
{"isomer": "CC#Cc1ncccc1C(C)(C)C", "delta_h_relative_to_the_lowest_isomer_listed_kj_per_mol": 198.5}
{"isomer": "c1cnc(C2CC2)c(C2CCC2)c1", "delta_h_relative_to_the_lowest_isomer_listed_kj_per_mol": 205.8}
{"isomer": "C#CCc1cccnc1C(C)(C)C", "delta_h_relative_to_the_lowest_isomer_listed_kj_per_mol": 227.5}

### C6H15NOSi (±0.8 kJ/mol)

{"isomer": "CN(/C=C/CCO)C[SiH3]", "delta_h_relative_to_the_lowest_isomer_listed_kj_per_mol": 0.0}
{"isomer": "CN(/C=C\\CCO)C[SiH3]", "delta_h_relative_to_the_lowest_isomer_listed_kj_per_mol": 13.1}